Electron affinities of radicals, computed (isolated molecules, 298.15 K, machine-learned potential, ±2 kJ/mol)

radical,anion,electron affinity (kJ/mol)
COC(=O)C=C=CC[CH]C#N,COC(=O)C=C=CC[CH-]C#N,167.4
[NH]N1CCOC(CO)C1,[NH-]N1CCOC(CO)C1,46.8
NN1CCOC(C[O])C1,NN1CCOC(C[O-])C1,205.1
C=C[C](O)C(=O)OCS,C=C[C-](O)C(=O)OCS,170.9
C=CC([O])C(=O)OCS,C=CC([O-])C(=O)OCS,261.7
C=CC(O)C(=O)OC[S],C=CC(O)C(=O)OC[S-],264.7